Conformers, computed (isolated molecules, atoms numbered as in the SMILES, hydrogens last, from a machine-learned potential, ±0.1 kcal/mol)

CC(C)[C@H]1O[C@H]1c1ccc(F)cc1

conformer: shape | energy above the lowest (kcal/mol)
1: C1-C2-C4-O5 -163°; O5-C6-C7-C8 -180° | 0.00
2: C1-C2-C4-O5 -160°; O5-C6-C7-C8 -21° | 3.26

CC(C)[C@H]1O[C@@H]1c1ccc(F)cc1

1: C1-C2-C4-O5 74°; O5-C6-C7-C8 161° | 0.00
2: C1-C2-C4-O5 -170°; O5-C6-C7-C8 162° | 0.67
3: C1-C2-C4-O5 -52°; O5-C6-C7-C8 161° | 0.76

O=C(O)N1CC[C@H](F)CC1=O

1: O1-C2-O3-H12 178°; O1-C2-N4-C5 -2°; hydrogen bond O3-H···O11 1.59 Å | 0.00
2: O1-C2-O3-H12 -178°; O1-C2-N4-C5 1°; hydrogen bond O3-H···O11 1.60 Å | 0.77
3: O1-C2-O3-H12 -179°; O1-C2-N4-C5 2°; hydrogen bond O3-H···O11 1.63 Å | 1.43

C[C@H]1C[C@]1([N+](=O)[O-])C(F)(F)S(=O)(=O)NC[C@]12CCNC[C@H]1CC2

1: C3-C4-N5-O6 6°; C3-C4-C8-F9 -26°; C4-C8-S11-O12 36°; C8-S11-N14-C15 -91°; S11-N14-C15-C16 -128°; hydrogen bond N14-H···N19 1.93 Å | 0.00
2: C3-C4-N5-O6 -15°; C3-C4-C8-F9 -157°; C4-C8-S11-O12 59°; C8-S11-N14-C15 -82°; S11-N14-C15-C16 -123° | 0.94
3: C3-C4-N5-O6 -15°; C3-C4-C8-F9 -157°; C4-C8-S11-O12 -73°; C8-S11-N14-C15 84°; S11-N14-C15-C16 111°; C15 on C16 axial; C23 on C16 axial; C22 on C21 axial | 1.43
4: C3-C4-N5-O6 163°; C3-C4-C8-F9 -37°; C4-C8-S11-O12 -73°; C8-S11-N14-C15 77°; S11-N14-C15-C16 131° | 1.75
5: C3-C4-N5-O6 -27°; C3-C4-C8-F9 -155°; C4-C8-S11-O12 -52°; C8-S11-N14-C15 76°; S11-N14-C15-C16 153° | 2.19

C=C/C=C(\C(=O)CO)C(C)(C)C

1: C1-C2-C3-C4 178°; C3-C4-C5-O6 109°; C4-C5-C7-O8 178°; C5-C7-O8-H19 3°; C3-C4-C9-C10 131°; hydrogen bond O8-H···O6 2.01 Å | 0.00
2: C1-C2-C3-C4 -40°; C3-C4-C5-O6 115°; C4-C5-C7-O8 177°; C5-C7-O8-H19 6°; C3-C4-C9-C10 12°; hydrogen bond O8-H···O6 2.02 Å | 1.82

C=C(C)[C@H](O)C(=O)Cc1ccc(C#N)cc1

1: C1-C2-C4-O5 -127°; C2-C4-O5-H23 -123°; C2-C4-C6-O7 122°; C4-C6-C8-C9 101°; C6-C8-C9-C10 -117°; hydrogen bond O5-H···O7 1.99 Å | 0.00
2: C1-C2-C4-O5 -123°; C2-C4-O5-H23 -125°; C2-C4-C6-O7 123°; C4-C6-C8-C9 -70°; C6-C8-C9-C10 -64°; hydrogen bond O5-H···O7 1.98 Å | 0.70
3: C1-C2-C4-O5 -124°; C2-C4-O5-H23 -123°; C2-C4-C6-O7 122°; C4-C6-C8-C9 -66°; C6-C8-C9-C10 -62°; hydrogen bond O5-H···O7 1.98 Å | 0.71
4: C1-C2-C4-O5 -126°; C2-C4-O5-H23 -125°; C2-C4-C6-O7 123°; C4-C6-C8-C9 -168°; C6-C8-C9-C10 89°; hydrogen bond O5-H···O7 1.99 Å | 1.47